Proton affinities (calculated, gas phase, 298.15 K, machine-learned potential, ±2 kJ/mol)

COC(=O)CO

ion formed: atom | proton affinity (kJ/mol)
C[OH+]C(=O)CO: O | 749

O=Cc1ccc(N=C(F)c2ccc[nH]2)cc1

O=Cc1ccc([NH+]=C(F)c2ccc[nH]2)cc1: N | 910
[OH+]=Cc1ccc(N=C(F)c2ccc[nH]2)cc1: O | 883

OCC1CCN(Cl)CC1

OCC1CC[NH+](Cl)CC1: N | 924

COCOC(=O)C(N)OC(C)=O

COCOC(=O)C([NH3+])OC(C)=O: N | 902
COCOC(=[OH+])C(N)OC(C)=O: O | 877
COCOC(=O)C(N)OC(C)=[OH+]: O | 864
C[OH+]COC(=O)C(N)OC(C)=O: O | 854

N#Cc1noc(F)c1F

N#Cc1[nH+]oc(F)c1F: N | 740
[NH+]#Cc1noc(F)c1F: N | 725

C=NC(=O)CB(O)O

C=[NH+]C(=O)CB(O)O: N | 888
C=NC(=[OH+])CB(O)O: O | 865
C=NC(=O)CB(O)[OH2+]: O | 753